Computed heats of reaction (gas phase, 298.15 K, ±0.6 kcal/mol)

reaction                                                  type                                reaction enthalpy (kcal/mol)
CCCS(=O)(=O)O + C -> CC + CCS(=O)(=O)O                    exchange of groups with methane     2.6
CN(C)CS(=O)(=O)O + ClCl -> CN(C)C(Cl)S(=O)(=O)O + Cl      chlorination of a saturated carbon  -29.0
COC(=O)CS(=O)(=O)O + ClCl -> COC(=O)C(Cl)S(=O)(=O)O + Cl  chlorination of a saturated carbon  -20.6
COCCS(=O)(=O)O + ClCl -> O=S(=O)(O)CCOCCl + Cl            chlorination of a saturated carbon  -30.2
CS(=O)(=O)O + ClCl -> O=S(=O)(O)CCl + Cl                  chlorination of a saturated carbon  -22.3
N#CCS(=O)(=O)O + ClCl -> N#CC(Cl)S(=O)(=O)O + Cl          chlorination of a saturated carbon  -18.2